Tautomeric equilibria (computed, isolated molecules, 298.15 K, from a machine-learned potential, ±3 kJ/mol)

| tautomer A | tautomer B | ΔH (A to B) (kJ/mol) | ΔG (A to B) (kJ/mol) |
| --- | --- | --- | --- |
| CC(C)(C)c1cccc(C(O)=CC2CC2)c1 | CC(C)(C)c1cccc(C(=O)CC2CC2)c1 | -37.9 | -38.9 |
| CC(C)(C)c1cccc(C(O)=CCN)c1 | CC(C)(C)c1cccc(C(=O)CCN)c1 | -32.5 | -34.3 |
| CC(C)(C)c1cccc(C(O)=CCO)c1 | CC(C)(C)c1cccc(C(=O)CCO)c1 | -46.3 | -46.4 |
| CC(C)(C)c1cccc(C(O)=CCl)c1 | CC(C)(C)c1cccc(C(=O)CCl)c1 | -27.5 | -28.4 |